Calculated bonds broken and formed (isolated molecules, 298.15 K, bond dissociation enthalpies in kJ/mol, machine-learned potential, ±2 kJ/mol):

C#CC(C)N=[N+]=[N-] + CCl → CC#CC(C)N=[N+]=[N-] + Cl
Broken: C-H in C#CC(C)N=[N+]=[N-] 558.6, C-Cl in CCl 349.7
Formed: C-C in CC#CC(C)N=[N+]=[N-] 529.1, H-Cl in Cl 431.1
ΔH = 908.3 - 960.2 = -51.9 kJ/mol

C=CCCCN=[N+]=[N-] + [H][H] → C=C + CCCN=[N+]=[N-]
Broken: C-C in C=CCCCN=[N+]=[N-] 422.9, H-H in [H][H] 435.4
Formed: C-H in C=C 462.1, C-H in CCCN=[N+]=[N-] 426.3
ΔH = 858.3 - 888.4 = -30.1 kJ/mol

CC(C)C(C)N=[N+]=[N-] + S → CS + CCC(C)N=[N+]=[N-]
Broken: C-C in CC(C)C(C)N=[N+]=[N-] 369.7, S-H in S 380.5
Formed: C-S in CS 311.1, C-H in CCC(C)N=[N+]=[N-] 416.3
ΔH = 750.2 - 727.4 = 22.8 kJ/mol

CC(C)CCN=[N+]=[N-] + N → CN + CCCCN=[N+]=[N-]
Broken: C-C in CC(C)CCN=[N+]=[N-] 369.4, N-H in N 448.6
Formed: C-N in CN 352.4, C-H in CCCCN=[N+]=[N-] 413.3
ΔH = 818.0 - 765.7 = 52.3 kJ/mol

CC(C)N=[N+]=[N-] + Br → CBr + CCN=[N+]=[N-]
Broken: C-C in CC(C)N=[N+]=[N-] 341.2, Br-H in Br 364.7
Formed: C-Br in CBr 293.5, C-H in CCN=[N+]=[N-] 377.0
ΔH = 705.9 - 670.5 = 35.4 kJ/mol